## Computed bond strengths (isolated molecules, 298.15 K, some bonds left out, from a machine-learned potential, ±3 kJ/mol)

### CSc1nc(C(=O)O)cc(C(C)C)n1

{"bond": "C-C", "radicals_formed": "C[CH]c1cc(C(=O)O)nc(SC)n1 + methyl radical, [CH3]", "bond_dissociation_enthalpy_kj_per_mol": 323.9}
{"bond": "C-S", "radicals_formed": "methyl radical, [CH3] + CC(C)c1cc(C(=O)O)nc([S])n1", "bond_dissociation_enthalpy_kj_per_mol": 326.4}
{"bond": "C-H", "radicals_formed": "CSc1nc([C](C)C)cc(C(=O)O)n1 + hydrogen atom, [H]", "bond_dissociation_enthalpy_kj_per_mol": 358.6}
{"bond": "C-S", "radicals_formed": "C[S] + CC(C)c1cc(C(=O)O)n[c]n1", "bond_dissociation_enthalpy_kj_per_mol": 366.3}
{"bond": "C-H", "radicals_formed": "[CH2]Sc1nc(C(=O)O)cc(C(C)C)n1 + hydrogen atom, [H]", "bond_dissociation_enthalpy_kj_per_mol": 398.8}
{"bond": "C-C", "radicals_formed": "CSc1n[c]cc(C(=O)O)n1 + isopropyl radical, C[CH]C", "bond_dissociation_enthalpy_kj_per_mol": 419.0}
{"bond": "C-C", "radicals_formed": "CSc1n[c]cc(C(C)C)n1 + O=[C]O", "bond_dissociation_enthalpy_kj_per_mol": 421.3}
{"bond": "C-H", "radicals_formed": "[CH2]C(C)c1cc(C(=O)O)nc(SC)n1 + hydrogen atom, [H]", "bond_dissociation_enthalpy_kj_per_mol": 429.2}
{"bond": "O-H", "radicals_formed": "CSc1nc(C([O])=O)cc(C(C)C)n1 + hydrogen atom, [H]", "bond_dissociation_enthalpy_kj_per_mol": 472.3}
{"bond": "C-O", "radicals_formed": "CSc1nc([C]=O)cc(C(C)C)n1 + hydroxyl radical, [OH]", "bond_dissociation_enthalpy_kj_per_mol": 473.2}
{"bond": "C-H", "radicals_formed": "CSc1nc(C(=O)O)[c]c(C(C)C)n1 + hydrogen atom, [H]", "bond_dissociation_enthalpy_kj_per_mol": 491.0}

### CSc1nc(CO)cc(-c2ccccc2)n1

{"bond": "C-S", "radicals_formed": "methyl radical, [CH3] + OCc1cc(-c2ccccc2)nc([S])n1", "bond_dissociation_enthalpy_kj_per_mol": 324.4}
{"bond": "C-H", "radicals_formed": "CSc1nc([CH]O)cc(-c2ccccc2)n1 + hydrogen atom, [H]", "bond_dissociation_enthalpy_kj_per_mol": 331.7}
{"bond": "C-O", "radicals_formed": "[CH2]c1cc(-c2ccccc2)nc(SC)n1 + hydroxyl radical, [OH]", "bond_dissociation_enthalpy_kj_per_mol": 357.2}
{"bond": "C-S", "radicals_formed": "C[S] + OCc1cc(-c2ccccc2)n[c]n1", "bond_dissociation_enthalpy_kj_per_mol": 364.1}
{"bond": "C-H", "radicals_formed": "[CH2]Sc1nc(CO)cc(-c2ccccc2)n1 + hydrogen atom, [H]", "bond_dissociation_enthalpy_kj_per_mol": 397.9}
{"bond": "C-C", "radicals_formed": "CSc1n[c]cc(-c2ccccc2)n1 + [CH2]O", "bond_dissociation_enthalpy_kj_per_mol": 409.8}
{"bond": "O-H", "radicals_formed": "CSc1nc(C[O])cc(-c2ccccc2)n1 + hydrogen atom, [H]", "bond_dissociation_enthalpy_kj_per_mol": 445.2}
{"bond": "C-H", "radicals_formed": "CSc1nc(CO)cc(-c2[c]cccc2)n1 + hydrogen atom, [H]", "bond_dissociation_enthalpy_kj_per_mol": 467.1}
{"bond": "C-H", "radicals_formed": "CSc1nc(CO)cc(-c2c[c]ccc2)n1 + hydrogen atom, [H]", "bond_dissociation_enthalpy_kj_per_mol": 472.4}
{"bond": "C-H", "radicals_formed": "CSc1nc(CO)cc(-c2cc[c]cc2)n1 + hydrogen atom, [H]", "bond_dissociation_enthalpy_kj_per_mol": 472.8}
{"bond": "C-H", "radicals_formed": "CSc1nc(CO)[c]c(-c2ccccc2)n1 + hydrogen atom, [H]", "bond_dissociation_enthalpy_kj_per_mol": 476.2}
{"bond": "C-C", "radicals_formed": "CSc1n[c]cc(CO)n1 + phenyl radical, [c]1ccccc1", "bond_dissociation_enthalpy_kj_per_mol": 482.4}

### Cc1cc(C(=O)O)nc(C=O)n1

{"bond": "C-C", "radicals_formed": "Cc1cc(C(=O)O)n[c]n1 + formyl radical, [CH]=O", "bond_dissociation_enthalpy_kj_per_mol": 385.0}
{"bond": "C-H", "radicals_formed": "[CH2]c1cc(C(=O)O)nc(C=O)n1 + hydrogen atom, [H]", "bond_dissociation_enthalpy_kj_per_mol": 386.2}
{"bond": "C-H", "radicals_formed": "Cc1cc(C(=O)O)nc([C]=O)n1 + hydrogen atom, [H]", "bond_dissociation_enthalpy_kj_per_mol": 386.8}
{"bond": "C-C", "radicals_formed": "Cc1c[c]nc(C=O)n1 + O=[C]O", "bond_dissociation_enthalpy_kj_per_mol": 421.5}
{"bond": "C-C", "radicals_formed": "methyl radical, [CH3] + O=Cc1n[c]cc(C(=O)O)n1", "bond_dissociation_enthalpy_kj_per_mol": 431.2}
{"bond": "O-H", "radicals_formed": "Cc1cc(C([O])=O)nc(C=O)n1 + hydrogen atom, [H]", "bond_dissociation_enthalpy_kj_per_mol": 477.6}
{"bond": "C-H", "radicals_formed": "Cc1[c]c(C(=O)O)nc(C=O)n1 + hydrogen atom, [H]", "bond_dissociation_enthalpy_kj_per_mol": 489.4}

### Cc1cc(C2CC2)nc(-c2ccccc2)n1

{"bond": "C-H", "radicals_formed": "[CH2]c1cc(C2CC2)nc(-c2ccccc2)n1 + hydrogen atom, [H]", "bond_dissociation_enthalpy_kj_per_mol": 386.7}
{"bond": "C-C", "radicals_formed": "methyl radical, [CH3] + [c]1cc(C2CC2)nc(-c2ccccc2)n1", "bond_dissociation_enthalpy_kj_per_mol": 417.9}
{"bond": "C-H", "radicals_formed": "Cc1cc([C]2CC2)nc(-c2ccccc2)n1 + hydrogen atom, [H]", "bond_dissociation_enthalpy_kj_per_mol": 429.2}
{"bond": "C-H", "radicals_formed": "Cc1cc(C2[CH]C2)nc(-c2ccccc2)n1 + hydrogen atom, [H]", "bond_dissociation_enthalpy_kj_per_mol": 456.2}
{"bond": "C-C", "radicals_formed": "Cc1c[c]nc(-c2ccccc2)n1 + [CH]1CC1", "bond_dissociation_enthalpy_kj_per_mol": 464.8}
{"bond": "C-H", "radicals_formed": "Cc1cc(C2CC2)nc(-c2c[c]ccc2)n1 + hydrogen atom, [H]", "bond_dissociation_enthalpy_kj_per_mol": 470.9}
{"bond": "C-H", "radicals_formed": "Cc1cc(C2CC2)nc(-c2cc[c]cc2)n1 + hydrogen atom, [H]", "bond_dissociation_enthalpy_kj_per_mol": 471.5}
{"bond": "C-H", "radicals_formed": "Cc1cc(C2CC2)nc(-c2[c]cccc2)n1 + hydrogen atom, [H]", "bond_dissociation_enthalpy_kj_per_mol": 475.3}
{"bond": "C-H", "radicals_formed": "Cc1[c]c(C2CC2)nc(-c2ccccc2)n1 + hydrogen atom, [H]", "bond_dissociation_enthalpy_kj_per_mol": 478.1}
{"bond": "C-C", "radicals_formed": "Cc1cc(C2CC2)n[c]n1 + phenyl radical, [c]1ccccc1", "bond_dissociation_enthalpy_kj_per_mol": 489.1}